Reaction thermochemistry, calculated (isolated molecules, 298.15 K, from a machine-learned potential, ±0.5 kcal/mol)

reaction	type	reaction enthalpy (kcal/mol)	Gibbs energy of reaction (kcal/mol)	log10 K
CC(=O)n1cnnn1 + hydrogen cyanide (C#N) -> CC(O)(C#N)n1cnnn1	addition of hydrogen cyanide to the carbonyl group	-0.2	11.3	-8.3
CC(=O)n1cnnn1 + methylamine (CN) -> CN=C(C)n1cnnn1 + water (O)	imine formation with methylamine	0.9	1.5	-1.1
NC1CCC(NO)C1 + chlorine (ClCl) -> NC1CCC(Cl)(NO)C1 + hydrogen chloride (Cl)	chlorination of a saturated carbon	-33.9	-32.9	24.2
NC1CCC(NO)C1 + chlorine (ClCl) -> NC1CC(NO)CC1Cl + hydrogen chloride (Cl)	chlorination of a saturated carbon	-32.0	-31.2	22.8
O=NOCCCCl + methane (C) -> chloroethane (CCCl) + CCON=O	exchange of groups with methane	2.4	0.1	-0.1
O=NOCCCCl + water (O) -> O=NOCCCO + hydrogen chloride (Cl)	exchange of chlorine for hydroxyl	5.9	6.2	-4.5
N#CC1CN1C1CCC1 + chlorine (ClCl) -> N#CC1CN1C1CCC1Cl + hydrogen chloride (Cl)	chlorination of a saturated carbon	-32.2	-31.6	23.1
N#CC1CN1C1CCC1 + methane (C) -> hydrogen cyanide (C#N) + CC1CN1C1CCC1	exchange of groups with methane	6.2	5.7	-4.2
CC1CC(Br)CC1F -> CC1CC=CC1F + hydrogen bromide (Br)	loss of hydrogen bromide	16.8	6.0	-4.4
CC1CC(Br)CC1F + ammonia (N) -> CC1CC(N)CC1F + hydrogen bromide (Br)	exchange of bromine for amino	5.5	6.0	-4.4
NCC(Cl)CF -> NC=CCF + hydrogen chloride (Cl)	loss of hydrogen chloride	10.5	-0.5	0.3
NCC(Cl)CF + chlorine (ClCl) -> NC(Cl)C(Cl)CF + hydrogen chloride (Cl)	chlorination of a saturated carbon	-33.5	-32.7	24.0
OCC1C=N1 + chlorine (ClCl) -> OC(Cl)C1C=N1 + hydrogen chloride (Cl)	chlorination of a saturated carbon	-33.3	-32.7	23.9
OCC1C=N1 -> C=C1C=N1 + water (O)	loss of water	16.4	5.4	-4.0
CC(=O)CC(N)C#N + hydrogen ([H][H]) -> CC(O)CC(N)C#N	hydrogenation of the C=O bond	-13.8	-5.0	3.7
CC(=O)CC(N)C#N + methylamine (CN) -> CN=C(C)CC(N)C#N + water (O)	imine formation with methylamine	-1.4	-0.3	0.3
O=C(CCl)C1CO1 + methane (C) -> acetyloxirane (CC(=O)C1CO1) + chloromethane (CCl)	exchange of groups with methane	-0.8	-2.1	1.5
O=C(CCl)C1CO1 + hydrogen ([H][H]) -> OC(CCl)C1CO1	hydrogenation of the C=O bond	-20.8	-11.4	8.3
N#CCON=O + methane (C) -> hydrogen cyanide (C#N) + CCON=O	exchange of groups with methane	1.9	1.5	-1.1
N#CCON=O + water (O) -> N#CCO + O=NO	hydrolysis of the nitrite	3.0	2.1	-1.6
C=C=CC1CC1 + hydrogen ([H][H]) -> CC=CC1CC1	hydrogenation of the C=C bond	-40.6	-31.9	23.4
C=C=CC1CC1 + hydrogen chloride (Cl) -> ClCC=CC1CC1	addition of hydrogen chloride to the C=C bond	-24.5	-14.0	10.2
FC1CC1Br + hydrogen chloride (Cl) -> FC1CC1Cl + hydrogen bromide (Br)	exchange of bromine for chlorine	1.8	1.8	-1.3
FC1CC1Br -> FC1C=C1 + hydrogen bromide (Br)	loss of hydrogen bromide	31.0	20.2	-14.8